Conformers (computed, isolated molecules, atoms numbered as in the SMILES, hydrogens last, ±0.004 eV)

CN[C@@H](O)CCOC(=O)OC(=O)c1snnc1Br:

conformer: shape | relative energy (eV)
1: C1-N2-C3-O4 170°; N2-C3-O4-H24 -41°; N2-C3-C5-C6 -62°; C3-C5-C6-O7 71°; C5-C6-O7-C8 80° | 0.000
2: C1-N2-C3-O4 171°; N2-C3-O4-H24 -42°; N2-C3-C5-C6 -52°; C3-C5-C6-O7 -70°; C5-C6-O7-C8 97°; hydrogen bond N2-H···O9 2.22 Å | 0.014
3: C1-N2-C3-O4 75°; N2-C3-O4-H24 42°; N2-C3-C5-C6 -178°; C3-C5-C6-O7 -67°; C5-C6-O7-C8 174° | 0.047
4: C1-N2-C3-O4 -76°; N2-C3-O4-H24 -44°; N2-C3-C5-C6 178°; C3-C5-C6-O7 -177°; C5-C6-O7-C8 81° | 0.053
5: C1-N2-C3-O4 61°; N2-C3-O4-H24 -178°; N2-C3-C5-C6 58°; C3-C5-C6-O7 167°; C5-C6-O7-C8 77° | 0.062

NC(=O)c1nc(O)cs1:

1: H10-N1-C2-O3 -179°; N1-C2-C4-N5 0°; N5-C6-O7-H12 0° | 0.000
2: H10-N1-C2-O3 1°; N1-C2-C4-N5 1°; N5-C6-O7-H12 180° | 0.105
3: H10-N1-C2-O3 0°; N1-C2-C4-N5 -180°; N5-C6-O7-H12 -1° | 0.304

C=CCC/C(=N/CC(C)=O)OC:

1: C1-C2-C3-C4 119°; C2-C3-C4-C5 178°; C3-C4-C5-N6 1°; C5-N6-C7-C8 179°; N6-C7-C8-C9 19° | 0.000
2: C1-C2-C3-C4 0°; C2-C3-C4-C5 -178°; C3-C4-C5-N6 -111°; C5-N6-C7-C8 68°; N6-C7-C8-C9 173° | 0.021
3: C1-C2-C3-C4 119°; C2-C3-C4-C5 177°; C3-C4-C5-N6 -87°; C5-N6-C7-C8 -67°; N6-C7-C8-C9 -174° | 0.035
4: C1-C2-C3-C4 117°; C2-C3-C4-C5 178°; C3-C4-C5-N6 93°; C5-N6-C7-C8 77°; N6-C7-C8-C9 169° | 0.048

C[C@@H]1CCC[C@@](O)(N(C)C)C[C@@]2(OC(F)(F)F)CNN[C@@H]12:

1: C5-C6-O7-H32 -174°; C5-C6-N8-C9 64°; C11-C12-O13-C14 89°; C12-O13-C14-F15 -46°; hydrogen bond O7-H···O13 2.07 Å | 0.000
2: C5-C6-O7-H32 70°; C5-C6-N8-C9 52°; C11-C12-O13-C14 78°; C12-O13-C14-F15 84° | 0.018
3: C5-C6-O7-H32 -51°; C5-C6-N8-C9 -50°; C11-C12-O13-C14 81°; C12-O13-C14-F15 -38°; hydrogen bond O7-H···O13 2.26 Å | 0.042
4: C5-C6-O7-H32 -159°; C5-C6-N8-C9 -165°; C11-C12-O13-C14 91°; C12-O13-C14-F15 -46°; hydrogen bond O7-H···O13 1.95 Å | 0.075
5: C5-C6-O7-H32 161°; C5-C6-N8-C9 67°; C11-C12-O13-C14 -70°; C12-O13-C14-F15 -51° | 0.258